## Proton affinities (calculated, isolated molecules, 298.15 K, ±2 kJ/mol)

### C#Cc1c[nH]c2cc(C(=O)OC)ccc12

ion formed                        atom  proton affinity (kJ/mol)
C#Cc1c[nH]c2cc(C(=[OH+])OC)ccc12  O     875.0

### C#Cc1c[nH]c2cc(C(C)=O)ccc12

ion formed                       atom  proton affinity (kJ/mol)
C#Cc1c[nH]c2cc(C(C)=[OH+])ccc12  O     895.6

### C#Cc1c[nH]c2cc(N)ccc12

ion formed                   atom  proton affinity (kJ/mol)
C#Cc1c[nH]c2cc([NH3+])ccc12  N     898.3

### C#Cc1c[nH]c2cc(NC(C)=O)ccc12

ion formed                        atom  proton affinity (kJ/mol)
C#Cc1c[nH]c2cc(NC(C)=[OH+])ccc12  O     912.0